# Bond dissociation enthalpy by substituent, computed (gas phase, 298.15 K, ±0.03 eV)

substituent	molecule	product	bond dissociation enthalpy (eV)
mercapto	O=S(=O)(NCS)c1ccccc1	O=[S](=O)c1ccccc1 + [NH]CS	3.148
carbamoyl	NC(=O)CNS(=O)(=O)c1ccccc1	[NH]CC(N)=O + O=[S](=O)c1ccccc1	3.150
nitro	O=[N+]([O-])CNS(=O)(=O)c1ccccc1	[NH]C[N+](=O)[O-] + O=[S](=O)c1ccccc1	3.191
fluoro	O=S(=O)(NCF)c1ccccc1	O=[S](=O)c1ccccc1 + [NH]CF	3.200
cyano	N#CCNS(=O)(=O)c1ccccc1	N#CC[NH] + O=[S](=O)c1ccccc1	3.204
chloro	O=S(=O)(NCCl)c1ccccc1	O=[S](=O)c1ccccc1 + [NH]CCl	3.206
carboxy	O=C(O)CNS(=O)(=O)c1ccccc1	[NH]CC(=O)O + O=[S](=O)c1ccccc1	3.212
formyl	O=CCNS(=O)(=O)c1ccccc1	[NH]CC=O + O=[S](=O)c1ccccc1	3.213
ethynyl	C#CCNS(=O)(=O)c1ccccc1	C#CC[NH] + O=[S](=O)c1ccccc1	3.218
hydroxymethyl	O=S(=O)(NCCO)c1ccccc1	O=[S](=O)c1ccccc1 + [NH]CCO	3.220
isopropyl	CC(C)CNS(=O)(=O)c1ccccc1	CC(C)C[NH] + O=[S](=O)c1ccccc1	3.220
H	CNS(=O)(=O)c1ccccc1	C[NH] + O=[S](=O)c1ccccc1	3.222
ethyl	CCCNS(=O)(=O)c1ccccc1	CCC[NH] + O=[S](=O)c1ccccc1	3.223
tert-butyl	CC(C)(C)CNS(=O)(=O)c1ccccc1	CC(C)(C)C[NH] + O=[S](=O)c1ccccc1	3.224
methyl	CCNS(=O)(=O)c1ccccc1	CC[NH] + O=[S](=O)c1ccccc1	3.225
dimethylamino	CN(C)CNS(=O)(=O)c1ccccc1	CN(C)C[NH] + O=[S](=O)c1ccccc1	3.237
acetyl	CC(=O)CNS(=O)(=O)c1ccccc1	CC(=O)C[NH] + O=[S](=O)c1ccccc1	3.249
methoxy	COCNS(=O)(=O)c1ccccc1	COC[NH] + O=[S](=O)c1ccccc1	3.250
hydroxy	O=S(=O)(NCO)c1ccccc1	O=[S](=O)c1ccccc1 + [NH]CO	3.284
acetamido	CC(=O)NCNS(=O)(=O)c1ccccc1	CC(=O)NC[NH] + O=[S](=O)c1ccccc1	3.317

substituent	molecule	product	bond dissociation enthalpy (eV)
tert-butyl	CC(C)(C)c1cccc(OCS)c1	CC(C)(C)c1c[c]cc(OCS)c1 + [H]	4.874
methyl	Cc1cccc(OCS)c1	Cc1c[c]cc(OCS)c1 + [H]	4.876
amino	Nc1cccc(OCS)c1	Nc1c[c]cc(OCS)c1 + [H]	4.878
ethyl	CCc1cccc(OCS)c1	CCc1c[c]cc(OCS)c1 + [H]	4.880
methylthio	CSc1cccc(OCS)c1	CSc1c[c]cc(OCS)c1 + [H]	4.880
aminomethyl	NCc1cccc(OCS)c1	NCc1c[c]cc(OCS)c1 + [H]	4.881
mercapto	SCOc1cccc(S)c1	SCOc1c[c]cc(S)c1 + [H]	4.885
phenyl	SCOc1cccc(-c2ccccc2)c1	SCOc1c[c]cc(-c2ccccc2)c1 + [H]	4.887
hydroxymethyl	OCc1cccc(OCS)c1	OCc1c[c]cc(OCS)c1 + [H]	4.888
vinyl	C=Cc1cccc(OCS)c1	C=Cc1c[c]cc(OCS)c1 + [H]	4.889
bromo	SCOc1cccc(Br)c1	SCOc1c[c]cc(Br)c1 + [H]	4.891
chloro	SCOc1cccc(Cl)c1	SCOc1c[c]cc(Cl)c1 + [H]	4.895
acetamido	CC(=O)Nc1cccc(OCS)c1	CC(=O)Nc1c[c]cc(OCS)c1 + [H]	4.896
carbamoyl	NC(=O)c1cccc(OCS)c1	NC(=O)c1c[c]cc(OCS)c1 + [H]	4.898
methoxycarbonyl	COC(=O)c1cccc(OCS)c1	COC(=O)c1c[c]cc(OCS)c1 + [H]	4.902
acetoxy	CC(=O)Oc1cccc(OCS)c1	CC(=O)Oc1c[c]cc(OCS)c1 + [H]	4.903
fluoro	Fc1cccc(OCS)c1	Fc1c[c]cc(OCS)c1 + [H]	4.904
carboxy	O=C(O)c1cccc(OCS)c1	O=C(O)c1c[c]cc(OCS)c1 + [H]	4.905
methylsulfonyl	CS(=O)(=O)c1cccc(OCS)c1	CS(=O)(=O)c1c[c]cc(OCS)c1 + [H]	4.908
nitro	O=[N+]([O-])c1cccc(OCS)c1	O=[N+]([O-])c1c[c]cc(OCS)c1 + [H]	4.923

substituent	molecule	product	bond dissociation enthalpy (eV)
methylthio	CSC(Cc1ccc(Cl)cc1)C(=O)O	CSC(Cc1ccc(Cl)cc1)C([O])=O + [H]	4.581
vinyl	C=CC(Cc1ccc(Cl)cc1)C(=O)O	C=CC(Cc1ccc(Cl)cc1)C([O])=O + [H]	4.772
H	O=C(O)CCc1ccc(Cl)cc1	[O]C(=O)CCc1ccc(Cl)cc1 + [H]	4.773
acetoxy	CC(=O)OC(Cc1ccc(Cl)cc1)C(=O)O	CC(=O)OC(Cc1ccc(Cl)cc1)C([O])=O + [H]	4.812
dihydroxyboryl	O=C(O)C(Cc1ccc(Cl)cc1)B(O)O	[O]C(=O)C(Cc1ccc(Cl)cc1)B(O)O + [H]	4.825
difluoromethyl	O=C(O)C(Cc1ccc(Cl)cc1)C(F)F	[O]C(=O)C(Cc1ccc(Cl)cc1)C(F)F + [H]	4.830